Heats of reaction (computed, gas phase, 298.15 K, ±3 kJ/mol):

| reaction | type | reaction enthalpy (kJ/mol) |
| --- | --- | --- |
| [N-]=[N+]=NCCc1ccc([N+](=O)[O-])cc1 + nitric acid, O[N+](=O)[O-] ⇌ [N-]=[N+]=NCCc1ccc([N+](=O)[O-])c([N+](=O)[O-])c1 + water, O | nitration of the aromatic ring with nitric acid | -79.5 |
| [N-]=[N+]=NCCc1ccc([N+](=O)[O-])cc1 + 3 hydrogen, [H][H] ⇌ [N-]=[N+]=NCCc1ccc(N)cc1 + 2 water, O | reduction of the nitro group with hydrogen | -458.2 |
| CC#CC=CCOO + 1,3-butadiene, C=CC=C ⇌ CC#CC1CC=CCC1COO | Diels-Alder reaction with 1,3-butadiene | -156.3 |
| CC#CC=CCOO + bromine, BrBr ⇌ CC#CC(Br)C(Br)COO | addition of bromine to the C=C bond | -100.2 |
| CC(=O)OCNC(=O)NCS + chlorine, ClCl ⇌ CC(=O)OCNC(=O)NC(S)Cl + hydrogen chloride, Cl | chlorination of a saturated carbon | -110.3 |
| CC(=O)OCNC(=O)NCS + water, O ⇌ CC(=O)OCNC(=O)O + NCS | hydrolysis of the C(=O)-N bond | 17.4 |
| O=C(C=Cc1nnoc1C(=O)NCCO)Sc1ccccc1 + water, O ⇌ O=C(CC(O)c1nnoc1C(=O)NCCO)Sc1ccccc1 | addition of water to the C=C bond | -29.0 |
| O=C(C=Cc1nnoc1C(=O)NCCO)Sc1ccccc1 + hydrogen chloride, Cl ⇌ O=C(NCCO)c1onnc1CC(Cl)C(=O)Sc1ccccc1 | addition of hydrogen chloride to the C=C bond | -42.2 |
| CC(C)c1ccnc(O)c1 + nitric acid, O[N+](=O)[O-] ⇌ CC(C)c1ccnc(O)c1[N+](=O)[O-] + water, O | nitration of the aromatic ring with nitric acid | -96.6 |
| CC(C)c1ccnc(O)c1 + methane, C ⇌ ethane, CC + CCc1ccnc(O)c1 | exchange of groups with methane | 16.4 |
| O=CC1CCCC(C(=O)O)O1 + methane, C ⇌ formaldehyde, C=O + CC1CCCC(C(=O)O)O1 | exchange of groups with methane | 25.3 |
| O=CC1CCCC(C(=O)O)O1 + water, O ⇌ O=C(O)C1CCCC(C(O)O)O1 | hydration of the carbonyl group | -39.6 |
| C#CCC=CC=CC=C + methane, C ⇌ acetylene, C#C + C=CC=CC=CCC | exchange of groups with methane | 27.4 |
| C#CCC=CC=CC=C + bromine, BrBr ⇌ C#CCC(Br)C(Br)C=CC=C | addition of bromine to the C=C bond | -101.2 |
| NC(=O)C1CCC(=O)C(Cl)C1 + water, O ⇌ NC(=O)C1CCC(=O)C(O)C1 + hydrogen chloride, Cl | exchange of chlorine for hydroxyl | 4.1 |
| NC(=O)C1CCC(=O)C(Cl)C1 + hydroxylamine, NO ⇌ NC(=O)C1CCC(=NO)C(Cl)C1 + water, O | oxime formation | -53.2 |